## Calculated conformers of C1CC[C@@H]2[C@@H](C1)C[C@H]1OCC[C@@H]21 (isolated molecules, atoms numbered as in the SMILES, hydrogens last, machine-learned potential, ±0.1 kcal/mol)

conformer: shape, energy above the lowest (kcal/mol)
- 1: C12 on C4 equatorial; C7 on C5 equatorial, 0.00
- 2: C12 on C4 equatorial; C7 on C5 equatorial, 0.53
- 3: differs in other angles, 5.99
- 4: differs in other angles, 6.67